# Calculated electron affinities of radicals (gas phase, 298.15 K, ±0.02 eV)

{"radical": "N#C[CH]Nc1ccccc1", "anion": "N#C[CH-]Nc1ccccc1", "electron_affinity_ev": 1.408}
{"radical": "CC(C)(C)C1CC[C](O)C1=O", "anion": "CC(C)(C)C1CC[C-](O)C1=O", "electron_affinity_ev": 1.455}
{"radical": "CC(C)(C)[C]1CCC(O)C1=O", "anion": "CC(C)(C)[C-]1CCC(O)C1=O", "electron_affinity_ev": 2.035}
{"radical": "N#CC[N]c1ccccc1", "anion": "N#CC[N-]c1ccccc1", "electron_affinity_ev": 2.255}
{"radical": "FC1=C[N]C=C1", "anion": "Fc1cc[n-]c1", "electron_affinity_ev": 2.305}
{"radical": "CC(C)(C)C1CCC([O])C1=O", "anion": "CC(C)(C)C1CCC([O-])C1=O", "electron_affinity_ev": 2.341}
{"radical": "C#CCC(=O)CS([CH2])(=O)=O", "anion": "C#CCC(=O)CS([CH2-])(=O)=O", "electron_affinity_ev": 2.638}
{"radical": "C#C[CH]C(=O)CS(C)(=O)=O", "anion": "C#C[CH-]C(=O)CS(C)(=O)=O", "electron_affinity_ev": 2.700}
{"radical": "[S]c1ccc(-c2ccccc2)nn1", "anion": "[S-]c1ccc(-c2ccccc2)nn1", "electron_affinity_ev": 2.961}
{"radical": "C=CCCC([O])(O)C(F)F", "anion": "C=CCCC([O-])(O)C(F)F", "electron_affinity_ev": 3.115}
{"radical": "COc1ccc(C=CB([O])O)cc1", "anion": "COc1ccc(C=CB([O-])O)cc1", "electron_affinity_ev": 3.173}
{"radical": "C#CCC(=O)[CH]S(C)(=O)=O", "anion": "C#CCC(=O)[CH-]S(C)(=O)=O", "electron_affinity_ev": 3.390}
{"radical": "[C]#CCC(=O)CS(C)(=O)=O", "anion": "[C-]#CCC(=O)CS(C)(=O)=O", "electron_affinity_ev": 3.744}